Distorted molecules, calculated positions (Å) and forces (kJ/mol/Å, ±0.9). Atoms in the order of the SMILES, hydrogens last

## N#CCCC(O)(O)Cl

Energy above the relaxed shape: 830.9 kJ/mol

14
positions, forces
N 0.721 2.189 -1.294 2608.0 1960.7 -737.3
C -0.051 1.612 -1.086 -2465.2 -1829.3 686.6
C -1.032 0.716 -0.619 -81.4 153.4 478.2
C -0.486 -0.672 -0.346 -511.6 -148.2 -101.1
C 0.644 -0.815 0.539 -28.4 -204.2 502.6
O 0.362 -0.143 1.747 -1032.9 -73.8 -892.1
O 1.792 -0.377 0.094 1183.4 -3386.5 725.8
Cl 0.853 -2.597 0.980 -3.2 51.9 -47.5
H -1.908 0.796 -1.165 -139.2 -62.7 -149.8
H -1.495 1.246 0.461 162.2 -155.1 -263.7
H -1.485 -1.193 0.116 270.9 65.2 -97.9
H -0.247 -1.158 -1.305 -11.2 0.7 41.4
H 0.940 -0.070 2.317 930.5 49.5 798.0
H 1.592 0.266 -0.066 -881.9 3578.3 -943.2

## COc1ccc([C@@H]2CN2)cc1

Energy above the relaxed shape: 117.7 kJ/mol

22
positions, forces
C -3.404 1.204 1.549 0.0 1.1 -0.3
O -2.888 -0.089 1.306 3.2 0.0 -1.7
C -1.674 -0.162 0.696 -4.2 5.0 2.6
C -1.190 -1.449 0.461 10.2 3.4 -7.3
C 0.037 -1.623 -0.157 25.6 -14.3 -10.8
C 0.805 -0.527 -0.555 -191.5 173.3 131.3
C 2.108 -0.548 -1.087 51.4 -863.6 -439.2
C 3.366 -0.146 -0.614 169.9 153.0 167.1
N 2.765 0.421 -1.827 83.1 272.2 -39.6
C 0.308 0.749 -0.323 -70.2 8.9 29.4
C -0.923 0.942 0.302 -4.6 11.8 -5.5
H -4.368 1.058 2.023 -0.2 -0.4 0.4
H -3.536 1.760 0.619 0.1 -1.0 0.9
H -2.752 1.769 2.218 0.0 0.3 -0.5
H -1.790 -2.293 0.766 1.6 -0.1 -1.5
H 0.402 -2.626 -0.335 4.3 0.0 -1.4
H 2.254 -1.699 -1.675 -49.9 267.1 160.0
H 4.292 -0.697 -0.704 -30.6 -32.4 4.5
H 3.273 0.479 0.263 51.9 40.8 -2.6
H 3.283 0.118 -2.642 -47.9 -26.3 9.5
H 0.887 1.602 -0.651 1.1 0.0 3.4
H -1.280 1.946 0.464 -3.2 0.8 1.2

## CS/C=C/N(C)Cc1ccc(Cl)cc1

Energy above the relaxed shape: 841.9 kJ/mol

28
positions, forces
C 0.269 -4.471 0.673 -101.3 32.3 -922.3
S 1.563 -3.719 -0.358 205.6 -124.0 45.9
C 1.029 -2.290 -1.158 286.1 132.0 520.9
C 1.399 -1.077 -0.687 363.8 232.6 50.4
N 1.175 0.246 -1.328 18.8 -684.3 -45.8
C 0.057 0.109 -2.401 -366.1 601.2 1498.0
C 1.406 1.308 -0.488 -252.5 230.2 20.6
C 0.124 1.661 0.468 919.4 180.2 -751.1
C -0.459 0.681 0.936 -952.8 217.1 756.4
C -1.605 1.117 1.847 294.6 487.5 -400.0
C -2.043 2.536 1.852 158.7 -468.8 -63.0
Cl -3.407 2.974 2.763 -31.8 30.4 27.8
C -1.374 3.367 0.984 -138.7 205.3 180.3
C -0.252 2.890 0.334 -165.6 921.9 -107.6
H 0.495 -5.346 1.032 167.4 -432.3 186.7
H -0.589 -4.605 -0.102 111.2 -35.6 121.3
H -0.120 -3.844 1.243 -268.0 516.2 553.4
H 0.371 -2.376 -1.838 -443.7 -60.1 -477.3
H 2.400 -1.044 0.146 -331.2 -7.6 -217.3
H 0.368 -0.442 -2.983 494.6 -969.7 -1003.8
H 0.042 1.040 -2.702 -121.4 441.2 -191.1
H -0.790 -0.260 -1.731 38.5 61.7 -175.2
H 2.185 1.150 0.173 173.0 -79.2 103.0
H 1.727 2.094 -1.159 -37.4 101.8 39.8
H -0.345 -0.246 1.016 182.1 -716.3 -16.6
H -2.205 0.493 2.294 -266.9 -345.9 244.9
H -1.766 4.427 1.108 99.3 -107.9 -107.5
H 0.207 3.907 -0.270 -35.9 -359.9 129.3

## CSCC(=C=O)S(C)(=O)=O

Energy above the relaxed shape: 110.3 kJ/mol

18
positions, forces
C -2.405 0.414 -0.643 -163.4 122.7 -143.8
S -1.031 0.408 -1.733 88.2 61.9 -81.3
C 0.180 1.458 -0.769 -108.3 -145.4 -37.3
C 0.627 0.687 0.421 -229.4 277.0 328.4
C 0.105 1.054 1.677 161.9 -100.8 -80.2
O -0.225 1.330 2.764 17.1 -28.5 -186.0
S 1.815 -0.507 0.396 -78.9 -303.5 480.0
C 0.879 -2.046 -0.046 514.5 -70.4 402.5
O 2.758 -0.212 -0.601 105.8 40.6 -136.8
O 2.213 -0.710 1.831 -66.7 55.6 -308.1
H -2.178 -0.008 0.264 34.5 -149.2 199.0
H -2.773 1.404 -0.410 19.2 60.0 -13.4
H -3.279 -0.033 -1.149 66.7 -31.4 30.5
H -0.287 2.404 -0.547 -1.8 23.8 16.9
H 1.020 1.581 -1.413 52.3 26.3 -59.2
H 1.762 -2.790 -0.123 -142.8 93.2 9.1
H 0.497 -1.888 -0.935 -233.8 52.7 -403.0
H 0.270 -2.321 0.803 -35.1 15.4 -17.2